Geometry (computed, gas phase, Å, at the energy minimum):

18
C5H8F3NO
C 0.61 0.02 1.63
H 1.36 0.52 2.24
H 0.74 -1.05 1.72
H -0.15 -0.02 -1.76
N -2.73 -0.56 -0.70
C -1.72 0.29 -0.39
C 2.10 0.16 -0.37
H -0.38 0.29 2.00
F 3.05 0.76 0.35
F 2.37 -1.16 -0.36
H -2.56 -1.43 -1.16
O -1.92 1.39 0.09
C -0.33 -0.23 -0.70
C 0.72 0.45 0.17
H -3.68 -0.22 -0.62
H 0.58 1.53 0.09
H -0.29 -1.31 -0.57
F 2.24 0.57 -1.64

Structure: C[C@H](CC(N)=O)C(F)(F)F

43
C12H20N8OSSi
H 4.18 0.39 0.08
H -0.76 1.00 3.46
S -4.12 0.48 -0.60
Si 2.31 -0.27 -1.40
O 2.99 -2.44 0.88
C 2.77 -2.10 -1.48
H 1.40 -1.47 1.35
H -0.34 -0.09 -2.62
H 3.50 1.79 -0.77
C 1.61 0.28 -3.04
C -3.86 1.87 2.51
H 1.53 1.37 -3.07
H 3.35 -2.30 -2.38
H 1.83 -2.66 -1.55
C -4.27 2.14 3.81
C -3.14 -0.99 -0.96
H 5.13 -3.18 -1.30
H -5.28 2.47 4.01
C 3.49 -2.53 -0.24
N 0.77 -0.75 1.00
C 3.78 0.74 -0.88
C 0.92 -0.09 -0.16
H 4.58 0.68 -1.62
N -2.03 1.24 1.05
H -3.27 2.58 0.06
H -2.09 1.73 -0.94
H -4.57 1.98 1.70
N 0.34 -0.43 -3.28
N -0.35 -0.37 1.64
H -0.01 -0.22 -4.20
N -2.24 1.62 4.71
N -0.11 0.76 -0.30
C -0.84 0.55 0.82
H 2.32 -0.01 -3.82
N 4.76 -2.98 -0.40
C -2.79 1.62 -0.12
H -2.61 -1.33 -0.07
N -3.50 2.02 4.89
H -2.44 -0.80 -1.77
H -3.85 -1.76 -1.26
C -1.79 1.33 3.50
C -2.55 1.45 2.32
H 5.25 -3.30 0.42

Structure: CSCN(c1ccnnc1)c1n[nH]c([Si@](C)(CN)CC(N)=O)n1

15
C6H5FN2O
C 2.00 1.00 -0.90
C -1.59 -0.69 0.54
C 0.39 0.91 0.71
C -0.31 -0.09 0.04
N -1.85 -0.53 1.86
C 1.35 0.02 -1.64
H 0.01 1.32 1.64
F 1.88 -0.38 -2.80
H -0.35 -1.30 -1.75
H -1.12 -0.29 2.50
H 2.92 1.43 -1.27
N 1.52 1.45 0.26
O -2.35 -1.28 -0.21
H -2.65 -1.02 2.22
C 0.17 -0.54 -1.19

Structure: NC(=O)c1cncc(F)c1

29
C9H18NP
H 0.83 -3.33 -1.83
H 0.20 -1.11 3.27
H 0.11 -0.80 -3.55
H -0.62 2.15 -1.74
C -0.19 0.97 2.72
C -0.79 -1.16 -3.03
H 1.61 -0.07 3.43
H -1.07 -2.12 -3.47
C 0.61 0.47 0.59
H 1.02 0.47 -1.56
C 1.05 -2.37 -1.35
C -0.67 0.87 1.29
H -1.84 0.94 -1.39
H 1.81 -1.86 -1.94
H 1.29 1.34 0.62
C -1.17 1.98 0.40
C 0.73 -0.27 2.82
H -1.60 -0.46 -3.20
N 1.11 -0.62 1.42
H 0.38 1.89 2.86
H -0.99 0.94 3.47
H -2.21 2.24 0.55
H 2.11 -0.73 1.34
C -0.92 1.39 -1.02
H -1.35 0.01 1.20
H -0.57 2.89 0.55
P -0.50 -1.39 -1.23
H 1.44 -2.56 -0.35
C 0.19 0.29 -0.87

Structure: CP(C)[C@H]1CC[C@@H]2CCN[C@H]21

29
C9H18NP
C 2.02 -0.12 0.21
H -2.22 1.78 -1.35
H -0.80 1.44 0.47
C 1.20 0.28 2.63
H -1.93 -0.01 1.89
C -0.31 0.49 0.71
H -0.66 -0.52 -4.25
H 1.43 -1.71 -1.18
H -2.30 1.41 -3.07
H 0.55 -1.42 -3.35
H 2.36 0.49 -0.63
C -2.05 1.00 -2.09
P -0.28 0.50 -2.09
C -0.26 0.36 3.05
H -1.17 -1.62 -2.96
H 1.53 -0.76 2.69
H 1.42 1.79 1.08
H -0.49 -0.24 3.93
H 0.92 -1.96 0.49
H -0.53 1.40 3.27
N -0.93 -0.16 1.87
H 2.90 -0.52 0.71
C 1.16 0.73 1.16
H 1.86 0.89 3.24
H -2.70 0.16 -1.88
C -0.26 -0.45 -0.50
H -1.11 -1.13 -0.49
C -0.41 -0.91 -3.27
C 1.07 -1.20 -0.29

Structure: CP(C)[C@H]1CC[C@@H]2CCN[C@@H]21

23
C6H12F3OP
H -0.41 -1.10 -3.47
H 0.42 0.36 -0.68
H 0.60 -0.98 2.87
H -1.03 -1.60 1.18
P -1.71 -0.52 -1.50
C -2.29 1.18 -1.13
H -1.50 1.92 -1.27
H -1.02 0.14 1.37
O 1.53 0.45 1.69
F 3.57 -0.41 1.91
C 2.69 0.51 2.33
C -0.96 -0.21 -3.14
C -0.16 -0.55 -0.49
H -3.13 1.42 -1.78
H 1.47 -1.61 1.45
F 3.22 1.71 2.13
H -2.65 1.24 -0.10
H 0.43 -1.40 -0.84
C 0.83 -0.81 1.82
H -1.74 -0.02 -3.87
C -0.44 -0.70 1.00
H -0.28 0.64 -3.12
F 2.57 0.33 3.65

Structure: CP(C)CCCOC(F)(F)F